Computed geometry (gas phase, Å, at the energy minimum)

48
C15H27BO4S
C 1.121 -1.812 -4.194
H 1.787 -0.258 -2.109
H 0.147 2.052 4.640
H 0.324 1.510 -2.065
H -0.047 -3.551 -4.695
H 2.152 -1.612 -3.908
C -1.782 4.487 3.118
H 0.061 -1.409 1.674
H 0.706 3.517 3.811
H -0.017 -0.030 -3.863
H -0.643 -3.065 -0.066
H -1.092 0.531 -1.774
C 0.863 -3.311 -4.143
H -2.003 5.087 4.000
C -0.119 3.072 4.367
C 0.753 -0.571 -1.961
O 2.789 -2.684 -1.754
C -0.577 -1.997 -0.281
H -2.191 2.608 4.072
O 2.356 1.249 -0.020
H 1.493 -3.625 -0.451
H -0.373 2.086 0.048
H 1.440 -1.325 -0.111
H -1.386 -1.788 -0.986
H -0.269 3.645 5.282
C -0.801 -1.230 1.022
H -1.680 -0.609 3.293
C 0.786 -1.688 -0.912
H -0.779 -1.463 -3.212
H 1.364 1.063 1.714
H 1.684 -3.846 -4.617
O -1.147 2.350 2.314
H -0.972 4.964 2.567
C -1.378 3.088 3.525
H -2.013 0.382 0.355
B -1.276 1.001 2.272
C -0.042 1.041 -0.004
H -1.668 -1.672 1.527
C -1.051 0.274 0.876
O -1.625 0.339 3.418
S 0.571 -4.048 -2.507
H 3.226 -3.517 -1.952
C 1.476 -2.984 -1.339
H -2.665 4.462 2.483
C -0.044 0.660 -1.488
C 0.188 -0.963 -3.332
C 1.333 1.108 0.607
H 1.019 -1.518 -5.241

Structure: CC(C)OB(O)[C@@H]1CC[C@@H]2[C@@H](CCCS[C@H]2O)C[C@@H]1C=O